Bond strengths of CN(C)CC=NCBr, calculated (isolated molecules, 298.15 K, ±0.5 kcal/mol)

{"bond": "C-H", "radicals_formed": "CN(C)C[C]=NCBr + hydrogen atom, [H]", "bond_dissociation_enthalpy_kcal_per_mol": 96.1}
{"bond": "C-H", "radicals_formed": "[CH2]N(C)CC=NCBr + hydrogen atom, [H]", "bond_dissociation_enthalpy_kcal_per_mol": 93.5}
{"bond": "C-H", "radicals_formed": "CN(C)CC=N[CH]Br + hydrogen atom, [H]", "bond_dissociation_enthalpy_kcal_per_mol": 86.9}
{"bond": "C-C", "radicals_formed": "[CH2]N(C)C + [CH]=NCBr", "bond_dissociation_enthalpy_kcal_per_mol": 83.7}
{"bond": "C-N", "radicals_formed": "methyl radical, [CH3] + C[N]CC=NCBr", "bond_dissociation_enthalpy_kcal_per_mol": 79.1}
{"bond": "C-H", "radicals_formed": "CN(C)[CH]C=NCBr + hydrogen atom, [H]", "bond_dissociation_enthalpy_kcal_per_mol": 76.5}
{"bond": "C-N", "radicals_formed": "CN(C)CC=[N] + [CH2]Br", "bond_dissociation_enthalpy_kcal_per_mol": 73.6}
{"bond": "C-N", "radicals_formed": "C[N]C + [CH2]C=NCBr", "bond_dissociation_enthalpy_kcal_per_mol": 67.9}
{"bond": "C-Br", "radicals_formed": "[CH2]N=CCN(C)C + bromine atom, [Br]", "bond_dissociation_enthalpy_kcal_per_mol": 58.1}